**Computed bonds broken and formed (gas phase, 298.15 K, bond dissociation enthalpies in kcal/mol, ±0.5 kcal/mol)**

FC(F)(F)c1ccc(COC(=S)CS)cc1 + hydrogen peroxide, OO → OCOC(=S)CS + Oc1ccc(C(F)(F)F)cc1: ΔH -60.4 kcal/mol
  broken: C-C in FC(F)(F)c1ccc(COC(=S)CS)cc1 102.4, O-O in hydrogen peroxide, OO 50.1
  formed: C-O in OCOC(=S)CS 100.6, C-O in Oc1ccc(C(F)(F)F)cc1 112.3

C=C(C)C(=O)O + hydrogen chloride, Cl → C=C(CCl)C(=O)O + hydrogen, [H][H]: ΔH 17.8 kcal/mol
  broken: C-H in C=C(C)C(=O)O 89.3, Cl-H in hydrogen chloride, Cl 103.0
  formed: C-Cl in C=C(CCl)C(=O)O 70.4, H-H in hydrogen, [H][H] 104.1